Conformers (calculated, isolated molecules, atoms numbered as in the SMILES, hydrogens last, ±0.004 eV)

O=S(=O)(N/C(=N\O)c1cc2cnsc2cc1S)c1cncnn1:

| conformer | shape | ΔE (eV) |
| --- | --- | --- |
| 1 | O1-S2-N4-C5 -64°; S2-N4-C5-N6 -146°; C5-N6-O7-H25 -179°; N4-C5-C8-C9 56°; C15-C16-S17-H29 154° | 0.000 |
| 2 | O1-S2-N4-C5 -65°; S2-N4-C5-N6 -148°; C5-N6-O7-H25 -180°; N4-C5-C8-C9 56°; C15-C16-S17-H29 153° | 0.001 |
| 3 | O1-S2-N4-C5 -165°; S2-N4-C5-N6 156°; C5-N6-O7-H25 -180°; N4-C5-C8-C9 108°; C15-C16-S17-H29 -119° | 0.058 |
| 4 | O1-S2-N4-C5 46°; S2-N4-C5-N6 150°; C5-N6-O7-H25 177°; N4-C5-C8-C9 116°; C15-C16-S17-H29 -112° | 0.093 |
| 5 | O1-S2-N4-C5 48°; S2-N4-C5-N6 136°; C5-N6-O7-H25 176°; N4-C5-C8-C9 123°; C15-C16-S17-H29 18° | 0.093 |

O=S(=O)(N/C(=N\O)c1ccsn1)c1ccncn1:

| conformer | shape | ΔE (eV) |
| --- | --- | --- |
| 1 | O1-S2-N4-C5 -16°; S2-N4-C5-N6 143°; C5-N6-O7-H20 178°; N4-C5-C8-C9 159°; O1-S2-C13-C14 -20° | 0.000 |
| 2 | O1-S2-N4-C5 16°; S2-N4-C5-N6 53°; C5-N6-O7-H20 -179°; N4-C5-C8-C9 -179°; O1-S2-C13-C14 16° | 0.036 |
| 3 | O1-S2-N4-C5 148°; S2-N4-C5-N6 -137°; C5-N6-O7-H20 179°; N4-C5-C8-C9 -161°; O1-S2-C13-C14 74° | 0.097 |
| 4 | O1-S2-N4-C5 -153°; S2-N4-C5-N6 -26°; C5-N6-O7-H20 -179°; N4-C5-C8-C9 177°; O1-S2-C13-C14 -105°; hydrogen bond N4-H···N12 2.12 Å | 0.106 |

O=S(=O)(NC(F)(F)F)C1CCCC1:

| conformer | shape | ΔE (eV) |
| --- | --- | --- |
| 1 | O1-S2-N4-C5 23°; S2-N4-C5-F6 172°; O1-S2-C9-C10 70° | 0.000 |
| 2 | O1-S2-N4-C5 -3°; S2-N4-C5-F6 -179°; O1-S2-C9-C10 52° | 0.033 |
| 3 | O1-S2-N4-C5 135°; S2-N4-C5-F6 179°; O1-S2-C9-C10 51° | 0.045 |
| 4 | O1-S2-N4-C5 167°; S2-N4-C5-F6 -79°; O1-S2-C9-C10 71° | 0.054 |
| 5 | O1-S2-N4-C5 7°; S2-N4-C5-F6 -63°; O1-S2-C9-C10 -49° | 0.055 |

O=S(=O)(NC(F)(F)F)[C@@H]1CCN1:

| conformer | shape | ΔE (eV) |
| --- | --- | --- |
| 1 | O1-S2-N4-C5 -44°; S2-N4-C5-F6 -169°; O1-S2-C9-C10 -101° | 0.000 |
| 2 | O1-S2-N4-C5 138°; S2-N4-C5-F6 59°; O1-S2-C9-C10 -80° | 0.007 |
| 3 | O1-S2-N4-C5 9°; S2-N4-C5-F6 -64°; O1-S2-C9-C10 -58° | 0.035 |
| 4 | O1-S2-N4-C5 -56°; S2-N4-C5-F6 -66°; O1-S2-C9-C10 26° | 0.066 |

19
O=S(=O)(NC(F)(F)F)[C@@H]1CCN1 conformer 1, 0.000 eV
O -0.8005 1.0832 -2.1590
S 0.2181 0.4972 -1.3586
O 1.5913 0.8417 -1.4957
N 0.1862 -1.1449 -1.6279
C -1.0205 -1.8748 -1.6688
F -0.7227 -3.1716 -1.6553
F -1.8235 -1.6453 -0.6082
F -1.7288 -1.6055 -2.7469
C -0.2434 0.6588 0.3688
C 0.4673 1.7925 1.1326
C 0.8306 0.7157 2.1748
N 0.4237 -0.3378 1.2059
H 0.9194 -1.6190 -1.1171
H -1.3320 0.6766 0.3966
H -0.1693 2.6049 1.4641
H 1.3266 2.1767 0.5928
H 0.1957 0.7555 3.0595
H 1.8728 0.6498 2.4744
H -0.1909 -1.0537 1.5679

19
O=S(=O)(NC(F)(F)F)[C@@H]1CCN1 conformer 2, 0.007 eV
O -0.6116 1.2702 -2.0623
S -0.5920 0.6481 -0.7796
O -1.6763 -0.1382 -0.2958
N -0.3373 1.8996 0.3017
C -1.0245 2.0016 1.5322
F -0.8078 0.9293 2.2878
F -0.5638 3.0746 2.1728
F -2.3416 2.1473 1.4161
C 0.9275 -0.2847 -0.6406
C 0.7867 -1.6291 -1.3870
C 0.5856 -2.2579 0.0072
N 1.1143 -1.0072 0.6060
H -0.2316 2.7859 -0.1713
H 1.7174 0.4084 -0.9281
H -0.0301 -1.7119 -2.0968
H 1.7224 -1.9129 -1.8577
H 1.1840 -3.1345 0.2409
H -0.4635 -2.4436 0.2316
H 0.6423 -0.6449 1.4229

19
O=S(=O)(NC(F)(F)F)[C@@H]1CCN1 conformer 3, 0.035 eV
O -1.8181 0.1589 1.6751
S -0.4456 -0.1848 1.5281
O 0.3995 -0.4380 2.6450
N -0.3896 -1.5270 0.5736
C -1.4797 -2.0832 -0.1203
F -2.4210 -2.5341 0.6934
F -2.0747 -1.2354 -0.9666
F -1.0162 -3.1061 -0.8407
C 0.4043 1.0465 0.5636
C -0.0698 1.3849 -0.8562
C 1.4150 1.2529 -1.2547
N 1.6658 0.5337 0.0227
H 0.5293 -1.8257 0.2864
H 0.4789 1.9077 1.2322
H -0.6963 0.6113 -1.2865
H -0.5389 2.3539 -0.9808
H 1.6466 0.6690 -2.1416
H 1.9157 2.2199 -1.3105
H 2.4946 0.7955 0.5377

19
O=S(=O)(NC(F)(F)F)[C@@H]1CCN1 conformer 4, 0.066 eV
O -1.1532 1.2033 0.9652
S -1.3114 0.1727 -0.0013
O -2.4030 0.1667 -0.9191
N -1.4900 -1.2714 0.8118
C -0.5725 -1.7764 1.7551
F 0.6216 -2.0933 1.2190
F -0.3404 -0.9115 2.7241
F -1.0711 -2.8958 2.2697
C 0.1958 0.0220 -0.9663
C 1.4575 0.4879 -0.2142
C 1.2842 1.8252 -0.9635
N 0.3465 1.1406 -1.8873
H -1.9370 -1.9837 0.2534
H 0.1655 -0.9700 -1.4184
H 1.3980 0.5204 0.8679
H 2.3302 -0.0754 -0.5298
H 2.1616 2.2293 -1.4615
H 0.8173 2.5877 -0.3418
H -0.4996 1.6217 -2.1632